Acidities, computed (gas phase, 298.15 K, ±0.6 kcal/mol):

**O=CCc1ccccc1**

ion formed	atom	deprotonation enthalpy (kcal/mol)
O=C[CH-]c1ccccc1	C	347.1

**OB(O)C(F)c1ccccc1**

ion formed	atom	deprotonation enthalpy (kcal/mol)
[O-]B(O)C(F)c1ccccc1	O	349.4

**OB(O)C(c1ccccc1)c1ccc(Cl)cc1**

ion formed	atom	deprotonation enthalpy (kcal/mol)
[O-]B(O)C(c1ccccc1)c1ccc(Cl)cc1	O	344.7

**OB(O)C(c1ccccc1)c1ccncc1**

ion formed	atom	deprotonation enthalpy (kcal/mol)
[O-]B(O)C(c1ccccc1)c1ccncc1	O	343.9